## Conformers of C1N[C@H]2CC[C@H](S[C@H]3CCS[C@H]4CCO[C@@H]4N3)C[C@@H]2CO1 (calculated, isolated molecules, atoms numbered as in the SMILES, hydrogens last, ±0.1 kcal/mol)

conformer	shape	ΔE (kcal/mol)
1	C5-C6-S7-C8 99°; C6-S7-C8-C9 176°; C4 on C3 equatorial; C18 on C19 equatorial; N2 on C3 equatorial; S7 on C6 equatorial; C20 on C19 equatorial	0.00
2	C5-C6-S7-C8 -75°; C6-S7-C8-C9 147°; C4 on C3 equatorial; C18 on C19 equatorial; N2 on C3 equatorial; S7 on C6 equatorial; C20 on C19 equatorial	1.12
3	C5-C6-S7-C8 75°; C6-S7-C8-C9 79°; C4 on C3 equatorial; C18 on C19 equatorial; N2 on C3 equatorial; S7 on C6 equatorial; C20 on C19 equatorial	2.33
4	C5-C6-S7-C8 161°; C6-S7-C8-C9 -18°; C4 on C3 equatorial; C18 on C19 equatorial; N2 on C3 equatorial; S7 on C6 equatorial; C20 on C19 equatorial	4.21